Calculated electron affinities of radicals (gas phase, 298.15 K, machine-learned potential, ±2 kJ/mol)

radical	anion	electron affinity (kJ/mol)
N#CC=NC[O]	N#CC=NC[O-]	293
N#C[CH]C=NCC1CC1	N#C[CH-]C=NCC1CC1	235
N#C[CH]C=NCCC#N	N#C[CH-]C=NCCC#N	263
N#C[CH]CN=CCC#N	N#C[CH-]CN=CCC#N	201